Calculated positions (Å), displacements from the relaxed shape (Å), forces (eV/Å, ±0.009) and work on the way back, half of force times distance (eV), distorted molecules. Atoms in the order of the SMILES, hydrogens last

ClC[C@H]1C[C@@H]1c1ccc(Cl)cc1

atom x y z dx dy dz Fx Fy Fz work
Cl1 -2.841 -0.647 2.495 0.000 0.000 0.000 -0.008 0.010 0.003 0.000
C2 -1.311 -1.585 2.519 0.000 0.000 0.000 -0.009 0.010 -0.001 0.000
C3 -0.252 -0.896 1.724 0.000 0.000 0.000 -0.032 -0.159 0.063 0.000
C4 0.802 -1.732 1.046 0.000 0.000 0.000 -0.295 -3.667 0.328 0.000
C5 -0.256 -1.039 0.232 0.000 0.000 0.000 -0.022 -0.131 -0.041 0.000
C6 0.086 0.129 -0.627 0.000 0.000 0.000 0.054 -0.040 -0.011 0.000
C7 1.134 0.065 -1.542 0.000 0.000 0.000 0.004 -0.001 -0.018 0.000
C8 1.433 1.145 -2.366 0.000 0.000 0.000 0.005 -0.027 0.020 0.000
C9 0.672 2.300 -2.263 0.000 0.000 0.000 -0.034 0.035 0.006 0.000
Cl10 1.038 3.653 -3.281 0.000 0.000 0.000 0.000 0.000 0.002 0.000
C11 -0.378 2.392 -1.357 0.000 0.000 0.000 0.045 -0.034 -0.019 0.000
C12 -0.663 1.303 -0.544 0.000 0.000 0.000 -0.028 0.020 0.006 0.000
H13 -1.541 -2.563 2.104 0.000 0.000 0.000 0.009 0.013 -0.007 0.000
H14 -1.037 -1.693 3.565 0.000 0.000 0.000 0.009 0.005 -0.009 0.000
H15 0.065 0.064 2.109 0.000 0.000 0.000 0.032 -0.009 0.017 0.000
H16 0.732 -3.019 1.168 -0.012 -0.214 0.020 0.261 4.105 -0.373 0.445
H17 1.804 -1.328 1.011 0.000 0.000 0.000 0.028 -0.185 0.016 0.000
H18 -1.038 -1.681 -0.160 0.000 0.000 0.000 -0.001 0.026 0.011 0.000
H19 1.724 -0.839 -1.614 0.000 0.000 0.000 -0.005 0.007 0.003 0.000
H20 2.245 1.097 -3.076 0.000 0.000 0.000 0.004 0.001 -0.001 0.000
H21 -0.954 3.301 -1.293 0.000 0.000 0.000 -0.015 0.018 0.003 0.000
H22 -1.476 1.362 0.168 0.000 0.000 0.000 0.000 0.000 -0.001 0.000

Sum of the work: 0.445 eV. Energy above the relaxed shape: 0.544 eV

O/N=C(\[SiH3])Cc1ccccc1

atom x y z dx dy dz Fx Fy Fz work
O1 -1.971 -3.017 -0.402 0.073 0.128 -0.124 -2.702 -5.810 3.977 0.717
N2 -2.021 -1.953 0.474 0.000 0.000 0.000 0.615 1.384 -0.915 0.000
C3 -1.576 -0.986 -0.238 0.000 0.000 0.000 0.072 1.527 0.825 0.000
Si4 -1.036 -1.225 -2.033 0.000 0.000 0.000 -0.029 -0.044 0.004 0.000
C5 -1.454 0.343 0.457 0.000 0.000 0.000 0.035 0.103 -0.113 0.000
C6 -0.007 0.766 0.563 0.000 0.000 0.000 -0.022 0.010 0.018 0.000
C7 0.920 -0.079 1.175 0.000 0.000 0.000 0.021 0.019 -0.007 0.000
C8 2.256 0.291 1.274 0.000 0.000 0.000 -0.008 -0.021 0.018 0.000
C9 2.683 1.510 0.758 0.000 0.000 0.000 0.025 0.026 -0.009 0.000
C10 1.768 2.356 0.143 0.000 0.000 0.000 -0.022 -0.017 0.005 0.000
C11 0.430 1.982 0.046 0.000 0.000 0.000 0.026 0.013 -0.004 0.000
H12 -2.407 -3.782 0.340 0.000 0.000 0.000 1.958 2.714 -3.823 0.000
H13 0.121 -2.131 -2.107 0.000 0.000 0.000 0.016 0.011 -0.015 0.000
H14 -2.154 -1.753 -2.833 0.000 0.000 0.000 0.015 0.036 -0.020 0.000
H15 -0.658 0.108 -2.539 0.000 0.000 0.000 0.003 0.028 0.014 0.000
H16 -1.904 0.258 1.447 0.000 0.000 0.000 -0.003 0.006 0.013 0.000
H17 -2.009 1.100 -0.102 0.000 0.000 0.000 0.016 0.019 0.035 0.000
H18 0.589 -1.030 1.571 0.000 0.000 0.000 0.002 -0.007 0.003 0.000
H19 2.963 -0.373 1.752 0.000 0.000 0.000 -0.003 0.003 -0.002 0.000
H20 3.722 1.798 0.831 0.000 0.000 0.000 -0.004 -0.012 0.003 0.000
H21 2.093 3.302 -0.264 0.000 0.000 0.000 0.000 0.009 -0.001 0.000
H22 -0.279 2.642 -0.437 0.000 0.000 0.000 -0.011 0.002 -0.006 0.000

Sum of the work: 0.717 eV. Energy above the relaxed shape: 0.841 eV

[SiH3]/C=C/C=N/[C@H]1CO1

atom x y z dx dy dz Fx Fy Fz work
Si1 -0.739 3.273 1.645 -0.031 -0.032 0.034 0.587 0.098 -0.539 0.020
C2 0.137 1.870 0.768 0.018 0.002 -0.007 -0.931 -0.524 0.309 0.010
C3 -0.462 0.653 0.686 -0.022 0.004 -0.005 1.069 -0.106 -0.350 0.011
C4 0.226 -0.514 0.049 0.002 -0.042 0.011 1.394 4.425 -0.006 0.092
N5 -0.341 -1.592 -0.046 0.000 0.023 -0.027 -1.401 -3.854 0.160 0.046
C6 0.349 -2.674 -0.660 -0.004 -0.015 0.022 0.141 0.969 -0.920 0.018
C7 0.370 -2.748 -2.107 -0.014 -0.020 0.032 -0.259 0.411 -1.950 0.033
O8 1.557 -2.374 -1.419 -0.002 0.004 -0.030 -0.111 -0.411 0.708 0.011
H9 0.102 3.789 2.737 -0.022 -0.009 0.011 -0.047 -0.045 0.141 -0.001
H10 -0.907 4.379 0.685 -0.005 -0.037 0.026 -0.097 0.084 0.001 0.001
H11 -2.047 2.830 2.120 -0.031 -0.027 -0.005 -0.176 -0.137 0.133 -0.004
H12 1.119 2.018 0.321 0.016 0.023 -0.010 -0.075 -0.154 0.072 0.003
H13 -1.450 0.444 1.093 -0.032 0.003 -0.015 0.173 0.129 -0.010 0.002
H14 1.215 -0.298 -0.410 0.003 0.002 -0.017 -0.349 -0.242 0.408 0.004
H15 0.382 -3.588 -0.116 0.008 -0.010 -0.006 0.053 -0.353 0.535 0.000
H16 0.416 -3.708 -2.670 -0.012 -0.021 -0.031 -0.089 0.742 0.650 0.017
H17 -0.046 -1.883 -2.692 0.011 0.027 0.002 0.116 -1.034 0.657 0.013

Sum of the work: 0.276 eV. Energy above the relaxed shape: 0.272 eV

C[C@H](CF)OC(=O)Cc1ccc(C#N)cc1

atom x y z dx dy dz Fx Fy Fz work
C1 1.190 -2.564 0.161 -0.068 -0.057 0.000 2.442 2.792 1.995 0.163
C2 -0.215 -2.704 0.640 -0.041 0.002 0.030 0.473 0.298 -1.699 0.035
C3 -0.857 -3.624 -0.295 0.048 0.052 -0.017 -1.606 -3.034 -0.146 0.116
F4 -2.122 -4.025 0.231 0.036 -0.078 -0.006 0.409 0.606 -0.546 0.015
O5 -0.928 -1.455 0.454 -0.030 0.008 -0.057 0.930 0.027 2.208 0.077
C6 -0.731 -0.635 1.560 0.011 -0.026 0.027 -3.507 2.006 -4.433 0.105
O7 -0.114 -0.860 2.505 -0.042 -0.031 -0.004 2.347 -1.251 3.237 0.036
C8 -1.495 0.700 1.296 -0.019 0.016 0.029 -0.752 -1.485 0.651 -0.005
C9 -0.750 1.481 0.315 -0.113 -0.072 -0.049 4.532 3.024 2.148 0.418
C10 0.442 2.219 0.865 -0.007 -0.037 -0.020 -0.983 -0.744 0.244 -0.015
C11 1.249 2.997 -0.018 -0.003 -0.031 -0.078 0.545 -0.715 3.842 0.140
C12 1.013 3.049 -1.351 0.040 -0.051 -0.045 -2.373 -0.683 -1.124 0.005
C13 1.817 3.898 -2.143 0.016 0.001 0.021 -1.814 -2.046 1.341 0.001
N14 2.467 4.529 -2.815 -0.003 -0.009 0.045 2.195 2.240 -2.185 0.063
C15 -0.139 2.361 -1.871 -0.030 -0.038 -0.033 2.080 1.275 -0.530 0.047
C16 -0.945 1.612 -1.029 -0.040 -0.016 -0.027 1.455 0.975 -0.267 0.033
H17 1.741 -1.743 0.844 -0.003 0.023 0.054 -1.196 -1.684 -1.556 0.060
H18 1.811 -3.442 0.277 -0.001 0.000 0.035 -0.209 -0.392 -0.028 0.000
H19 1.247 -2.198 -0.853 -0.043 -0.030 0.021 -0.065 0.013 -0.332 0.002
H20 -0.212 -3.070 1.641 0.006 -0.026 -0.003 -0.491 0.015 0.774 0.003
H21 -0.348 -4.615 -0.392 0.004 -0.002 -0.055 0.140 1.038 0.130 0.004
H22 -0.995 -3.225 -1.305 0.038 0.034 -0.029 -0.122 0.219 0.331 0.003
H23 -1.613 1.199 2.295 0.023 0.027 0.070 0.014 -0.338 -1.153 0.045
H24 -2.446 0.441 0.819 -0.012 -0.026 0.019 -0.127 -0.034 0.595 -0.007
H25 0.706 2.132 2.035 0.039 -0.061 0.092 -0.704 0.288 -2.983 0.160
H26 2.114 3.537 0.431 0.021 -0.037 -0.034 -0.777 -0.441 -0.529 -0.009
H27 -0.288 2.452 -2.970 0.031 -0.008 -0.074 -0.237 -0.326 1.090 0.043
H28 -1.661 1.103 -1.527 0.079 0.024 -0.114 -2.597 -1.645 -1.076 0.061

Sum of the work: 1.598 eV. Energy above the relaxed shape: 1.659 eV